Calculated positions (Å), displacements from the relaxed shape (Å), forces (eV/Å, ±0.009) and work on the way back, half of force times distance (eV), distorted molecules. Atoms in the order of the SMILES, hydrogens last

## C#CC(=O)C(=O)CCO

atom x y z dx dy dz Fx Fy Fz work
C1 1.79 3.42 0.18 0.03 0.01 -0.02 -0.08 0.09 0.11 0.00
C2 1.35 2.41 -0.26 -0.01 0.02 0.04 -0.84 -1.96 -1.41 0.04
C3 0.85 1.18 -0.92 -0.02 0.01 -0.01 0.63 0.34 1.82 0.01
O4 0.99 0.94 -2.09 0.01 0.02 -0.01 -0.11 0.00 -0.54 0.00
C5 0.21 0.16 0.07 0.03 -0.01 0.03 -0.30 1.19 -0.42 0.02
O6 0.12 0.43 1.25 -0.01 0.01 0.03 0.24 -0.28 -0.47 0.01
C7 -0.38 -1.02 -0.60 0.01 0.04 0.00 0.38 -2.55 1.14 0.05
C8 -0.96 -2.04 0.47 0.00 -0.02 0.04 -0.53 1.55 -1.80 0.05
O9 -2.06 -1.42 1.16 -0.01 0.05 0.03 0.18 -1.48 -0.83 0.05
H10 2.09 4.30 0.61 -0.02 -0.02 -0.03 0.63 1.42 0.67 0.03
H11 -1.16 -0.73 -1.27 0.01 0.01 0.03 -0.48 0.39 -0.42 0.01
H12 0.40 -1.53 -1.23 0.02 -0.01 -0.02 -0.46 0.47 0.43 0.01
H13 -1.35 -2.91 -0.10 -0.02 0.00 -0.03 0.04 0.38 0.55 0.01
H14 -0.15 -2.34 1.10 0.02 -0.01 -0.02 0.20 -0.25 0.63 0.00
H15 -1.70 -0.73 1.68 0.00 0.04 -0.01 0.49 0.69 0.55 -0.01

Sum of the work: 0.28 eV. Energy above the relaxed shape: 0.28 eV

## CC#C[C@@](N)(O)CCN

atom x y z dx dy dz Fx Fy Fz work
C1 2.30 -1.95 1.83 0.00 0.00 0.00 0.04 0.00 0.00 0.00
C2 1.64 -0.99 0.95 0.00 0.00 0.00 0.00 0.00 0.00 0.00
C3 1.11 -0.20 0.22 0.00 0.00 0.00 -0.01 0.01 -0.02 0.00
C4 0.43 0.75 -0.69 0.00 0.00 0.00 0.03 0.02 0.03 0.00
N5 1.31 1.89 -0.90 0.00 0.00 0.00 0.03 -0.02 -0.01 0.00
O6 0.17 0.13 -1.94 0.00 0.00 0.00 -0.14 -0.02 0.03 0.00
C7 -0.87 1.26 -0.06 0.00 0.00 0.00 -0.09 -0.15 -0.29 0.00
C8 -1.87 0.16 0.29 0.00 0.00 0.00 -0.33 -0.81 -0.12 0.00
N9 -2.37 -0.60 -0.90 -0.04 -0.06 0.02 2.49 5.56 -1.40 0.23
H10 1.94 -1.85 2.85 0.00 0.00 0.00 -0.01 0.00 0.01 0.00
H11 2.12 -2.97 1.49 0.00 0.00 0.00 0.00 -0.01 0.00 0.00
H12 3.38 -1.78 1.84 0.00 0.00 0.00 -0.02 -0.01 0.00 0.00
H13 2.20 1.55 -1.24 0.00 0.00 0.00 -0.01 0.01 0.01 0.00
H14 0.91 2.45 -1.64 0.00 0.00 0.00 -0.01 0.01 -0.01 0.00
H15 -0.65 -0.39 -1.82 0.00 0.00 0.00 0.04 -0.04 -0.02 0.00
H16 -0.61 1.81 0.85 0.00 0.00 0.00 -0.05 -0.04 0.02 0.00
H17 -1.32 1.97 -0.76 0.00 0.00 0.00 0.02 0.02 -0.01 0.00
H18 -2.69 0.60 0.86 0.00 0.00 0.00 0.02 0.01 -0.02 0.00
H19 -1.37 -0.57 0.92 0.00 0.00 0.00 0.03 0.06 0.10 0.00
H20 -2.84 -1.37 -0.67 0.00 0.00 0.00 -2.43 -3.58 1.24 0.00
H21 -2.96 0.05 -1.45 0.00 0.00 0.00 0.41 -1.03 0.44 0.00

Sum of the work: 0.23 eV. Energy above the relaxed shape: 0.23 eV